**Computed geometry of CC(C)(C)[C@@]1(/C=C/c2ccnnc2)CCCO1, C14H20N2O (isolated molecules, Å, at the energy minimum)**

Rotational constants (GHz): 0.906, 0.245, 0.226

37
CC(C)(C)[C@@]1(/C=C/c2ccnnc2)CCCO1 C14H20N2O
C 2.07 0.19 -0.03
C -1.40 -0.78 0.15
H -3.14 -2.83 -0.24
H 0.86 1.33 -3.27
C -3.24 -2.34 0.72
O 0.39 -0.01 -1.77
H 3.15 1.70 -1.19
C -2.68 -0.72 2.33
C -4.19 -2.76 1.64
H -0.74 0.56 -3.37
C 0.63 0.57 -0.47
C -0.40 0.04 0.49
H 4.08 0.26 -0.81
H 3.46 0.62 1.56
H 1.79 0.51 2.11
C -0.01 1.00 -2.69
H -0.30 0.39 1.51
N -4.37 -2.20 2.84
N -3.60 -1.16 3.18
H -1.57 1.90 -1.52
H -0.00 2.54 0.25
C -0.55 2.13 -1.84
C 0.40 2.08 -0.65
C -2.43 -1.27 1.07
C 3.09 0.62 -1.09
C 2.43 0.86 1.30
H -0.55 3.09 -2.36
H 1.51 -1.69 0.93
H 3.19 -1.62 0.38
H 1.33 2.59 -0.90
H -2.12 0.14 2.69
C 2.17 -1.33 0.13
H 2.35 1.95 1.23
H -4.86 -3.59 1.43
H -1.45 -1.13 -0.87
H 2.83 0.19 -2.06
H 1.88 -1.83 -0.80